## Tautomers (computed, isolated molecules, 298.15 K, machine-learned potential, ±0.4 kcal/mol)

| tautomer A | tautomer B | ΔH (A to B) (kcal/mol) | ΔG (A to B) (kcal/mol) | B at equilibrium (%) |
| --- | --- | --- | --- | --- |
| O=C(C=CCBr)CO | OC=C(O)C=CCBr | 6.0 | 6.2 | <1 |
| O=C(C=CCBr)CO | O=CC(O)C=CCBr | 5.4 | 5.6 | <1 |